Calculated effects of one substituent (gas phase, 298.15 K, ±0.5 kcal/mol):

**Bond dissociation enthalpy**

substituent: molecule | product | bond dissociation enthalpy (kcal/mol)
tert-butyl: CN(C)CC(N)CC(C)(C)C | CN(C)C[CH]CC(C)(C)C + [NH2] | 84.3
carbamoyl: CN(C)CC(N)CC(N)=O | CN(C)C[CH]CC(N)=O + [NH2] | 85.0
hydroxymethyl: CN(C)CC(N)CCO | CN(C)C[CH]CCO + [NH2] | 85.0
mercapto: CN(C)CC(N)CS | CN(C)C[CH]CS + [NH2] | 85.1
benzyl: CN(C)CC(N)CCc1ccccc1 | CN(C)C[CH]CCc1ccccc1 + [NH2] | 85.9
cyclopropyl: CN(C)CC(N)CC1CC1 | CN(C)C[CH]CC1CC1 + [NH2] | 86.0
acetamido: CC(=O)NCC(N)CN(C)C | CC(=O)NC[CH]CN(C)C + [NH2] | 86.4
phenyl: CN(C)CC(N)Cc1ccccc1 | CN(C)C[CH]Cc1ccccc1 + [NH2] | 86.4
isopropyl: CC(C)CC(N)CN(C)C | CC(C)C[CH]CN(C)C + [NH2] | 86.4
ethyl: CCCC(N)CN(C)C | CCC[CH]CN(C)C + [NH2] | 86.5
nitro: CN(C)CC(N)C[N+](=O)[O-] | CN(C)C[CH]C[N+](=O)[O-] + [NH2] | 86.6
carboxy: CN(C)CC(N)CC(=O)O | CN(C)C[CH]CC(=O)O + [NH2] | 86.7
aminomethyl: CN(C)CC(N)CCN | CN(C)C[CH]CCN + [NH2] | 86.9
methoxycarbonyl: COC(=O)CC(N)CN(C)C | COC(=O)C[CH]CN(C)C + [NH2] | 87.2
acetoxy: CC(=O)OCC(N)CN(C)C | CC(=O)OC[CH]CN(C)C + [NH2] | 87.5
acetyl: CC(=O)CC(N)CN(C)C | CC(=O)C[CH]CN(C)C + [NH2] | 87.6
fluoro: CN(C)CC(N)CF | CN(C)C[CH]CF + [NH2] | 87.7
methoxy: COCC(N)CN(C)C | COC[CH]CN(C)C + [NH2] | 87.7
cyano: CN(C)CC(N)CC#N | CN(C)C[CH]CC#N + [NH2] | 87.7
amino: CN(C)CC(N)CN | CN(C)C[CH]CN + [NH2] | 87.8

methyl: Cc1cccc(CF)c1 | Cc1[c]c(CF)ccc1 + [H] | 112.5
H: fluoromethylbenzene (FCc1ccccc1) | FCc1[c]cccc1 + [H] | 112.5
2-thienyl: FCc1cccc(-c2cccs2)c1 | FCc1[c]c(-c2cccs2)ccc1 + [H] | 112.7
methoxy: COc1cccc(CF)c1 | COc1[c]c(CF)ccc1 + [H] | 113.0
vinyl: C=Cc1cccc(CF)c1 | C=Cc1[c]c(CF)ccc1 + [H] | 113.0
2-furyl: FCc1cccc(-c2ccco2)c1 | FCc1[c]c(-c2ccco2)ccc1 + [H] | 113.0
chloro: FCc1cccc(Cl)c1 | FCc1[c]c(Cl)ccc1 + [H] | 114.4
fluoro: FCc1cccc(F)c1 | FCc1[c]c(F)ccc1 + [H] | 115.4

**Proton affinity**

substituent: molecule | product | proton affinity (kcal/mol)
nitro: O=[N+]([O-])c1cnc(Cl)cn1 | O=[N+]([O-])c1cnc(Cl)c[nH+]1 | 192.3
fluoro: Fc1cnc(Cl)cn1 | Fc1cnc(Cl)c[nH+]1 | 194.0
trifluoromethyl: FC(F)(F)c1cnc(Cl)cn1 | FC(F)(F)c1cnc(Cl)c[nH+]1 | 195.3
methylsulfonyl: CS(=O)(=O)c1cnc(Cl)cn1 | CS(=O)(=O)c1cnc(Cl)c[nH+]1 | 200.2
bromo: Clc1cnc(Br)cn1 | Clc1c[nH+]c(Br)cn1 | 200.5
hydroxy: Oc1cnc(Cl)cn1 | Oc1cnc(Cl)c[nH+]1 | 201.7
formyl: O=Cc1cnc(Cl)cn1 | O=Cc1cnc(Cl)c[nH+]1 | 201.9
mercapto: Sc1cnc(Cl)cn1 | Sc1cnc(Cl)c[nH+]1 | 204.2
H: Clc1cnccn1 | Clc1c[nH+]ccn1 | 204.6
carbamoyl: NC(=O)c1cnc(Cl)cn1 | NC(=O)c1cnc(Cl)c[nH+]1 | 205.1
ethynyl: C#Cc1cnc(Cl)cn1 | C#Cc1cnc(Cl)c[nH+]1 | 206.2
methoxy: COc1cnc(Cl)cn1 | COc1cnc(Cl)c[nH+]1 | 206.7
vinyl: C=Cc1cnc(Cl)cn1 | C=Cc1cnc(Cl)c[nH+]1 | 208.7
methoxycarbonyl: COC(=O)c1cnc(Cl)cn1 | COC(=O)c1cnc(Cl)c[nH+]1 | 209.4
acetoxy: CC(=O)Oc1cnc(Cl)cn1 | CC(=O)Oc1cnc(Cl)c[nH+]1 | 209.6
amino: Nc1cnc(Cl)cn1 | Nc1cnc(Cl)c[nH+]1 | 210.3
ethyl: CCc1cnc(Cl)cn1 | CCc1cnc(Cl)c[nH+]1 | 210.4
cyclopropyl: Clc1cnc(C2CC2)cn1 | Clc1c[nH+]c(C2CC2)cn1 | 211.1
hydroxymethyl: OCc1cnc(Cl)cn1 | OCc1cnc(Cl)c[nH+]1 | 212.6
phenyl: Clc1cnc(-c2ccccc2)cn1 | Clc1c[nH+]c(-c2ccccc2)cn1 | 212.9